Calculated conformers (isolated molecules, atoms numbered as in the SMILES, hydrogens last, ±0.4 kJ/mol):

C#CC[C@@H](O)O[C@@H](O)[C@H](C(=O)CS(N)(=O)=O)c1cnoc1:

conformer: shape | ΔE (kJ/mol)
- 1: C2-C3-C4-O5 70°; C3-C4-O5-H26 -172°; C3-C4-O6-C7 110°; C4-O6-C7-O8 59°; O6-C7-O8-H28 37°; hydrogen bond O5-H···O15 2.15 Å; hydrogen bond O8-H···O15 1.80 Å | 0.0
- 2: C2-C3-C4-O5 180°; C3-C4-O5-H26 51°; C3-C4-O6-C7 170°; C4-O6-C7-O8 93°; O6-C7-O8-H28 -64°; hydrogen bond N14-H···O11 2.19 Å | 6.3
- 3: C2-C3-C4-O5 178°; C3-C4-O5-H26 52°; C3-C4-O6-C7 173°; C4-O6-C7-O8 91°; O6-C7-O8-H28 -66° | 10.7
- 4: C2-C3-C4-O5 175°; C3-C4-O5-H26 178°; C3-C4-O6-C7 162°; C4-O6-C7-O8 63°; O6-C7-O8-H28 72°; hydrogen bond O5-H···O8 2.13 Å | 12.1
- 5: C2-C3-C4-O5 58°; C3-C4-O5-H26 45°; C3-C4-O6-C7 172°; C4-O6-C7-O8 87°; O6-C7-O8-H28 -62°; hydrogen bond O8-H···O5 2.21 Å | 12.4

COc1ccc([SiH2]CCF)cc1:

- 1: C1-O2-C3-C4 0°; C5-C6-Si7-C8 123°; C6-Si7-C8-C9 -58°; Si7-C8-C9-F10 -179° | 0.0
- 2: C1-O2-C3-C4 0°; C5-C6-Si7-C8 99°; C6-Si7-C8-C9 45°; Si7-C8-C9-F10 53° | 0.2
- 3: C1-O2-C3-C4 180°; C5-C6-Si7-C8 86°; C6-Si7-C8-C9 46°; Si7-C8-C9-F10 53° | 0.4
- 4: C1-O2-C3-C4 0°; C5-C6-Si7-C8 90°; C6-Si7-C8-C9 179°; Si7-C8-C9-F10 179° | 1.9
- 5: C1-O2-C3-C4 179°; C5-C6-Si7-C8 111°; C6-Si7-C8-C9 88°; Si7-C8-C9-F10 -53° | 3.4

CS(=O)(=O)C[C@@H](Br)C#N:

- 1: C1-S2-C5-C6 84°; S2-C5-C6-Br7 169° | 0.0
- 2: C1-S2-C5-C6 -86°; S2-C5-C6-Br7 78° | 4.8
- 3: C1-S2-C5-C6 157°; S2-C5-C6-Br7 72° | 11.7
- 4: C1-S2-C5-C6 -80°; S2-C5-C6-Br7 161° | 15.5
- 5: C1-S2-C5-C6 -83°; S2-C5-C6-Br7 -73° | 16.9

C[C@@H](N(C)c1cccnc1)N(C)[C@@H]1Cc2ncnnc2C1:

- 1: C1-C2-N3-C4 74°; C2-N3-C5-C6 37°; C1-C2-N11-C12 51°; C2-N11-C13-C14 -73° | 0.0
- 2: C1-C2-N3-C4 75°; C2-N3-C5-C6 -142°; C1-C2-N11-C12 -52°; C2-N11-C13-C14 -56° | 2.0
- 3: C1-C2-N3-C4 56°; C2-N3-C5-C6 -47°; C1-C2-N11-C12 174°; C2-N11-C13-C14 -167° | 2.2
- 4: C1-C2-N3-C4 20°; C2-N3-C5-C6 160°; C1-C2-N11-C12 -69°; C2-N11-C13-C14 172° | 2.4
- 5: C1-C2-N3-C4 54°; C2-N3-C5-C6 42°; C1-C2-N11-C12 -71°; C2-N11-C13-C14 -59° | 5.7

O=C(O)[C@@H]1C[C@@H](B(O)O)Nc2[nH]cnc21:

- 1: O1-C2-O3-H16 1°; O1-C2-C4-C5 78°; C5-C6-B7-O8 158°; C6-B7-O8-H21 178°; C6-B7-O9-H22 4° | 0.0
- 2: O1-C2-O3-H16 3°; O1-C2-C4-C5 45°; C5-C6-B7-O8 87°; C6-B7-O8-H21 -7°; C6-B7-O9-H22 177° | 2.9
- 3: O1-C2-O3-H16 0°; O1-C2-C4-C5 76°; C5-C6-B7-O8 -29°; C6-B7-O8-H21 -176°; C6-B7-O9-H22 178° | 8.8
- 4: O1-C2-O3-H16 -1°; O1-C2-C4-C5 -94°; C5-C6-B7-O8 21°; C6-B7-O8-H21 178°; C6-B7-O9-H22 7° | 13.1

O=C(O)[C@@H]1C[C@H](B(O)O)Nc2[nH]cnc21:

- 1: O1-C2-O3-H16 171°; O1-C2-C4-C5 -14°; C5-C6-B7-O8 21°; C6-B7-O8-H21 -17°; C6-B7-O9-H22 -178°; hydrogen bond O3-H···N14 1.94 Å; hydrogen bond O8-H···O1 1.87 Å | 0.0
- 2: O1-C2-O3-H16 3°; O1-C2-C4-C5 41°; C5-C6-B7-O8 77°; C6-B7-O8-H21 -176°; C6-B7-O9-H22 1° | 24.5
- 3: O1-C2-O3-H16 -2°; O1-C2-C4-C5 -111°; C5-C6-B7-O8 -164°; C6-B7-O8-H21 -180°; C6-B7-O9-H22 -4° | 34.9
- 4: O1-C2-O3-H16 2°; O1-C2-C4-C5 42°; C5-C6-B7-O8 60°; C6-B7-O8-H21 -178°; C6-B7-O9-H22 -179° | 35.3